Conformers (calculated, gas phase, atoms numbered as in the SMILES, hydrogens last, machine-learned potential, ±0.1 kcal/mol)

CN(CC(F)(F)F)C(=O)CC#N

conformer	shape	relative energy (kcal/mol)
1	C1-N2-C3-C4 -80°; N2-C3-C4-F5 -61°; C1-N2-C8-O9 1°; N2-C8-C10-C11 62°	0.00
2	C1-N2-C3-C4 -76°; N2-C3-C4-F5 63°; C1-N2-C8-O9 177°; N2-C8-C10-C11 -72°	0.08
3	C1-N2-C3-C4 76°; N2-C3-C4-F5 56°; C1-N2-C8-O9 -179°; N2-C8-C10-C11 -61°	0.26
4	C1-N2-C3-C4 -74°; N2-C3-C4-F5 -56°; C1-N2-C8-O9 177°; N2-C8-C10-C11 176°	1.78
5	C1-N2-C3-C4 79°; N2-C3-C4-F5 -61°; C1-N2-C8-O9 2°; N2-C8-C10-C11 -176°	2.24

CN(CC(F)(F)F)C(=O)CC1CC1

conformer	shape	relative energy (kcal/mol)
1	C1-N2-C3-C4 -77°; N2-C3-C4-F5 64°; C1-N2-C8-O9 180°; N2-C8-C10-C11 171°; C8-C10-C11-C12 -90°	0.00
2	C1-N2-C3-C4 -74°; N2-C3-C4-F5 63°; C1-N2-C8-O9 176°; N2-C8-C10-C11 179°; C8-C10-C11-C12 88°	0.12
3	C1-N2-C3-C4 -77°; N2-C3-C4-F5 -179°; C1-N2-C8-O9 -178°; N2-C8-C10-C11 -92°; C8-C10-C11-C12 -46°	0.32
4	C1-N2-C3-C4 -78°; N2-C3-C4-F5 -60°; C1-N2-C8-O9 -1°; N2-C8-C10-C11 -176°; C8-C10-C11-C12 88°	0.44
5	C1-N2-C3-C4 -76°; N2-C3-C4-F5 -59°; C1-N2-C8-O9 -1°; N2-C8-C10-C11 175°; C8-C10-C11-C12 -158°	0.60